## Calculated bond lengths and angles (isolated molecules, atoms numbered as in the SMILES, hydrogens last)

### FC[C@H](c1ccccc1)c1ccncc1

bond,length (Å)
F1-C2,1.388
C2-C3,1.518
C3-C4,1.516
C4:C5,1.395
C5:C6,1.390
C6:C7,1.391
C7:C8,1.390
C8:C9,1.391
C3-C10,1.514
C10:C11,1.390
C11:C12,1.393
C12:N13,1.332
N13:C14,1.338
C14:C15,1.386
C9:C4,1.393
C15:C10,1.395
C2-H16,1.091
C2-H17,1.089
C3-H18,1.093
C5-H19,1.083
C6-H20,1.081
C7-H21,1.080
C8-H22,1.081
C9-H23,1.083
C11-H24,1.080
C12-H25,1.083
C14-H26,1.082
C15-H27,1.082

angle,value (degrees)
F1-C2-C3,110.7
C2-C3-C4,107.8
C2-C3-C10,114.1
C4-C3-C10,111.8
C3-C4-C5,120.6
C3-C4-C9,120.4
C5-C4-C9,118.9
C4-C5-C6,120.5
C5-C6-C7,120.2
C6-C7-C8,119.7
C7-C8-C9,120.0
C8-C9-C4,120.7
C3-C10-C11,123.9
C3-C10-C15,119.2

### Fc1ccc([C@H]([SiH3])c2ccccc2)cc1

bond,length (Å)
F1-C2,1.343
C2:C3,1.383
C3:C4,1.389
C4:C5,1.397
C5-C6,1.510
C6-Si7,1.891
C6-C8,1.517
C8:C9,1.395
C9:C10,1.391
C10:C11,1.390
C11:C12,1.391
C12:C13,1.389
C5:C14,1.396
C14:C15,1.392
C15:C2,1.381
C13:C8,1.397
C3-H16,1.080
C4-H17,1.082
C6-H18,1.095
Si7-H19,1.477
Si7-H20,1.476
Si7-H21,1.476
C9-H22,1.081
C10-H23,1.081
C11-H24,1.081
C12-H25,1.081
C13-H26,1.083
C14-H27,1.082
C15-H28,1.080

angle,value (degrees)
F1-C2-C3,118.9
F1-C2-C15,119.0
C3-C2-C15,122.1
C2-C3-C4,118.4
C3-C4-C5,121.5
C4-C5-C6,119.5
C4-C5-C14,118.1
C6-C5-C14,122.4
C5-C6-Si7,113.8
C5-C6-C8,114.4
Si7-C6-C8,108.6
C6-C8-C9,122.2
C6-C8-C13,119.3
C9-C8-C13,118.4